Electron affinities of radicals, calculated (gas phase, 298.15 K, machine-learned potential, ±1.8 kJ/mol)

| radical | anion | electron affinity (kJ/mol) |
| --- | --- | --- |
| CC(=N)OCCC[O] | CC(=N)OCCC[O-] | 185 |
| CC(=N)OCC[NH] | CC(=N)OCC[NH-] | 101 |
| CC(=N)OCC[O] | CC(=N)OCC[O-] | 228 |